# Calculated enthalpies of isomers (gas phase, 298.15 K, from a machine-learned potential, ±2 kJ/mol)

## C10H14O

isomer: relative enthalpy (kJ/mol)
- C=CCC[C@@H](C#CC)CC=O: 204.7
- C=CC/C=C/C(=C)CC(C)=O: 119.0
- C=Cc1ccoc1C(C)(C)C: 60.7
- CCCc1ccc(OC)cc1: 0.0

## C7H17O4P

- COCCCCP(=O)(OC)OC: 131.0
- COP(=O)(OC)OCC(C)(C)C: 0.0

## C8H10O5

- CC(=O)O[C@@H]1C(=O)OC[C@H]1[C@@H]1CO1: 169.8
- O=C(O)CC(=O)CCC(=O)[C@@H]1CO1: 164.7
- COC(=O)/C=C\[C@@H](C=O)OC(C)=O: 134.6
- COC(=O)/C=C/C(=O)OCC(C)=O: 116.8
- CO[C@@](O)(CC(=O)O)c1ccco1: 116.7
- CC(=O)O/C=C/C(=O)COC(C)=O: 99.6
- COC(=O)/C=C/[C@@H](C=O)CC(=O)O: 94.4
- C=C[C@@H](OC(=O)CC(=O)O)C(C)=O: 80.5
- COC(=O)[C@@H]1C[C@H](C(C)=O)OC1=O: 53.7
- CC(=O)/C(O)=C/C(=O)CCC(=O)O: 38.4
- CC(=O)[C@@H]1COC(=O)[C@H]1CC(=O)O: 2.2
- CC(=O)C[C@@H]1COC(=O)[C@H]1C(=O)O: 0.0